Computed forces (±0.2 kcal/mol/Å), one bond to hydrogen stretched or pressed. Atoms in the order of the SMILES, hydrogens last

molecule	bond	relaxed length (Å)	length (Å)	force on H, away from its neighbour (kcal/mol/Å)	energy above the relaxed shape (kcal/mol)
C#C[C@@H]1CCC=C[C@H]1N(C)C	C10–H22	1.100	1.320	-81.8	11.2